Effects of one substituent, calculated (gas phase, 298.15 K, from a machine-learned potential, ±1.9 kJ/mol)

Addition of hydrogen cyanide to the carbonyl group with C#N

substituent: molecule; product; reaction enthalpy (kJ/mol)
- acetoxy: CC(=O)OCC(=O)c1cccc(OC(C)=O)c1; CC(=O)OCC(O)(C#N)c1cccc(OC(C)=O)c1; -39
- dimethylamino: CC(=O)OCC(=O)c1cccc(N(C)C)c1; CC(=O)OCC(O)(C#N)c1cccc(N(C)C)c1; -41
- vinyl: C=Cc1cccc(C(=O)COC(C)=O)c1; C=Cc1cccc(C(O)(C#N)COC(C)=O)c1; -43
- trifluoromethyl: CC(=O)OCC(=O)c1cccc(C(F)(F)F)c1; CC(=O)OCC(O)(C#N)c1cccc(C(F)(F)F)c1; -43
- acetamido: CC(=O)Nc1cccc(C(=O)COC(C)=O)c1; CC(=O)Nc1cccc(C(O)(C#N)COC(C)=O)c1; -42
- cyclopropyl: CC(=O)OCC(=O)c1cccc(C2CC2)c1; CC(=O)OCC(O)(C#N)c1cccc(C2CC2)c1; -40
- hydroxymethyl: CC(=O)OCC(=O)c1cccc(CO)c1; CC(=O)OCC(O)(C#N)c1cccc(CO)c1; -40
- chloro: CC(=O)OCC(=O)c1cccc(Cl)c1; CC(=O)OCC(O)(C#N)c1cccc(Cl)c1; -44
- methylsulfonyl: CC(=O)OCC(=O)c1cccc(S(C)(=O)=O)c1; CC(=O)OCC(O)(C#N)c1cccc(S(C)(=O)=O)c1; -41
- mercapto: CC(=O)OCC(=O)c1cccc(S)c1; CC(=O)OCC(O)(C#N)c1cccc(S)c1; -43
- carboxy: CC(=O)OCC(=O)c1cccc(C(=O)O)c1; CC(=O)OCC(O)(C#N)c1cccc(C(=O)O)c1; -42
- hydroxy: CC(=O)OCC(=O)c1cccc(O)c1; CC(=O)OCC(O)(C#N)c1cccc(O)c1; -40
- cyano: CC(=O)OCC(=O)c1cccc(C#N)c1; CC(=O)OCC(O)(C#N)c1cccc(C#N)c1; -44
- nitro: CC(=O)OCC(=O)c1cccc([N+](=O)[O-])c1; CC(=O)OCC(O)(C#N)c1cccc([N+](=O)[O-])c1; -42
- carbamoyl: CC(=O)OCC(=O)c1cccc(C(N)=O)c1; CC(=O)OCC(O)(C#N)c1cccc(C(N)=O)c1; -42
- fluoro: CC(=O)OCC(=O)c1cccc(F)c1; CC(=O)OCC(O)(C#N)c1cccc(F)c1; -43
- ethyl: CCc1cccc(C(=O)COC(C)=O)c1; CCc1cccc(C(O)(C#N)COC(C)=O)c1; -42
- H: CC(=O)OCC(=O)c1ccccc1; CC(=O)OCC(O)(C#N)c1ccccc1; -43
- bromo: CC(=O)OCC(=O)c1cccc(Br)c1; CC(=O)OCC(O)(C#N)c1cccc(Br)c1; -44
- methyl: CC(=O)OCC(=O)c1cccc(C)c1; CC(=O)OCC(O)(C#N)c1cccc(C)c1; -42
- isopropyl: CC(=O)OCC(=O)c1cccc(C(C)C)c1; CC(=O)OCC(O)(C#N)c1cccc(C(C)C)c1; -43
- methoxycarbonyl: COC(=O)c1cccc(C(=O)COC(C)=O)c1; COC(=O)c1cccc(C(O)(C#N)COC(C)=O)c1; -41
- tert-butyl: CC(=O)OCC(=O)c1cccc(C(C)(C)C)c1; CC(=O)OCC(O)(C#N)c1cccc(C(C)(C)C)c1; -40
- methoxy: COc1cccc(C(=O)COC(C)=O)c1; COc1cccc(C(O)(C#N)COC(C)=O)c1; -39
- methylthio: CSc1cccc(C(=O)COC(C)=O)c1; CSc1cccc(C(O)(C#N)COC(C)=O)c1; -42
- aminomethyl: CC(=O)OCC(=O)c1cccc(CN)c1; CC(=O)OCC(O)(C#N)c1cccc(CN)c1; -39
- amino: CC(=O)OCC(=O)c1cccc(N)c1; CC(=O)OCC(O)(C#N)c1cccc(N)c1; -42
- ethynyl: C#Cc1cccc(C(=O)COC(C)=O)c1; C#Cc1cccc(C(O)(C#N)COC(C)=O)c1; -42

Bond dissociation enthalpy

substituent: molecule; product; bond dissociation enthalpy (kJ/mol)
- H: CC(O)CN[N+](=O)[O-]; CC(O)[CH]N[N+](=O)[O-] + [H]; 397
- carbamoyl: NC(=O)CC(O)CN[N+](=O)[O-]; NC(=O)CC(O)[CH]N[N+](=O)[O-] + [H]; 397
- fluoro: O=[N+]([O-])NCC(O)CF; O=[N+]([O-])N[CH]C(O)CF + [H]; 394
- ethynyl: C#CCC(O)CN[N+](=O)[O-]; C#CCC(O)[CH]N[N+](=O)[O-] + [H]; 405
- acetamido: CC(=O)NCC(O)CN[N+](=O)[O-]; CC(=O)NCC(O)[CH]N[N+](=O)[O-] + [H]; 401
- methylsulfonyl: CS(=O)(=O)CC(O)CN[N+](=O)[O-]; CS(=O)(=O)CC(O)[CH]N[N+](=O)[O-] + [H]; 400
- isopropyl: CC(C)CC(O)CN[N+](=O)[O-]; CC(C)CC(O)[CH]N[N+](=O)[O-] + [H]; 393

- fluoro: CCN(C)C(=O)CF; [CH2]N(CC)C(=O)CF + [H]; 389
- dimethylamino: CCN(C)C(=O)CN(C)C; [CH2]N(CC)C(=O)CN(C)C + [H]; 386
- H: CCN(C)C(C)=O; [CH2]N(CC)C(C)=O + [H]; 382
- mercapto: CCN(C)C(=O)CS; [CH2]N(CC)C(=O)CS + [H]; 387
- 2-thienyl: CCN(C)C(=O)Cc1cccs1; [CH2]N(CC)C(=O)Cc1cccs1 + [H]; 387
- carboxy: CCN(C)C(=O)CC(=O)O; [CH2]N(CC)C(=O)CC(=O)O + [H]; 388
- acetyl: CCN(C)C(=O)CC(C)=O; [CH2]N(CC)C(=O)CC(C)=O + [H]; 386
- methyl: CCC(=O)N(C)CC; [CH2]N(CC)C(=O)CC + [H]; 382
- formyl: CCN(C)C(=O)CC=O; [CH2]N(CC)C(=O)CC=O + [H]; 386
- carbamoyl: CCN(C)C(=O)CC(N)=O; [CH2]N(CC)C(=O)CC(N)=O + [H]; 388
- methylthio: CCN(C)C(=O)CSC; [CH2]N(CC)C(=O)CSC + [H]; 387
- acetamido: CCN(C)C(=O)CNC(C)=O; [CH2]N(CC)C(=O)CNC(C)=O + [H]; 386
- ethyl: CCCC(=O)N(C)CC; [CH2]N(CC)C(=O)CCC + [H]; 382
- ethynyl: C#CCC(=O)N(C)CC; C#CCC(=O)N([CH2])CC + [H]; 386
- bromo: CCN(C)C(=O)CBr; [CH2]N(CC)C(=O)CBr + [H]; 387
- methylsulfonyl: CCN(C)C(=O)CS(C)(=O)=O; [CH2]N(CC)C(=O)CS(C)(=O)=O + [H]; 390
- hydroxy: CCN(C)C(=O)CO; [CH2]N(CC)C(=O)CO + [H]; 386
- trifluoromethyl: CCN(C)C(=O)CC(F)(F)F; [CH2]N(CC)C(=O)CC(F)(F)F + [H]; 387
- hydroxymethyl: CCN(C)C(=O)CCO; [CH2]N(CC)C(=O)CCO + [H]; 384
- benzyl: CCN(C)C(=O)CCc1ccccc1; [CH2]N(CC)C(=O)CCc1ccccc1 + [H]; 387
- aminomethyl: CCN(C)C(=O)CCN; [CH2]N(CC)C(=O)CCN + [H]; 383
- vinyl: C=CCC(=O)N(C)CC; [CH2]N(CC)C(=O)CC=C + [H]; 384
- amino: CCN(C)C(=O)CN; [CH2]N(CC)C(=O)CN + [H]; 383
- phenyl: CCN(C)C(=O)Cc1ccccc1; [CH2]N(CC)C(=O)Cc1ccccc1 + [H]; 387
- 2-hydroxyethyl: CCN(C)C(=O)CCCO; [CH2]N(CC)C(=O)CCCO + [H]; 383
- chloro: CCN(C)C(=O)CCl; [CH2]N(CC)C(=O)CCl + [H]; 387
- acetoxy: CCN(C)C(=O)COC(C)=O; [CH2]N(CC)C(=O)COC(C)=O + [H]; 385
- nitro: CCN(C)C(=O)C[N+](=O)[O-]; [CH2]N(CC)C(=O)C[N+](=O)[O-] + [H]; 388
- cyclopropyl: CCN(C)C(=O)CC1CC1; [CH2]N(CC)C(=O)CC1CC1 + [H]; 382
- cyano: CCN(C)C(=O)CC#N; [CH2]N(CC)C(=O)CC#N + [H]; 389
- isopropyl: CCN(C)C(=O)CC(C)C; [CH2]N(CC)C(=O)CC(C)C + [H]; 382
- methoxy: CCN(C)C(=O)COC; [CH2]N(CC)C(=O)COC + [H]; 387
- tert-butyl: CCN(C)C(=O)CC(C)(C)C; [CH2]N(CC)C(=O)CC(C)(C)C + [H]; 381
- methoxycarbonyl: CCN(C)C(=O)CC(=O)OC; [CH2]N(CC)C(=O)CC(=O)OC + [H]; 387